**Reaction enthalpies from bond strengths, calculated (isolated molecules, 298.15 K, bond dissociation enthalpies in kJ/mol, from a machine-learned potential, ±2 kJ/mol)**

CC(C)C(N)C(=O)OCC(=O)O + water (O) → NC(O)C(=O)OCC(=O)O + propane (CCC): ΔH 44.5 kJ/mol
  broken: C-C in CC(C)C(N)C(=O)OCC(=O)O 291.1, O-H in water (O) 496.4
  formed: C-O in NC(O)C(=O)OCC(=O)O 331.2, C-H in propane (CCC) 411.8

CC(C)C(N)C(=O)OCC(F)(F)F + chloromethane (CCl) → CC(=O)OCC(F)(F)F + CC(C)C(N)Cl: ΔH -30.8 kJ/mol
  broken: C-C in CC(C)C(N)C(=O)OCC(F)(F)F 371.6, C-Cl in chloromethane (CCl) 349.7
  formed: C-C in CC(=O)OCC(F)(F)F 402.6, C-Cl in CC(C)C(N)Cl 349.5